## Isomers, calculated (isolated molecules, 298.15 K, ±0.3 kcal/mol)

### C8H9NO2

isomer	ΔH relative to the lowest isomer listed (kcal/mol)
C=C/C=C/C=C/C=C/[N+](=O)[O-]	0.0
C=C/C=C/C=C\C=C\[N+](=O)[O-]	1.6
C=C/C=C/C=C/C=C\[N+](=O)[O-]	2.0
C=C/C=C/C=C\C=C/[N+](=O)[O-]	4.2

### C3HN3S

isomer	ΔH relative to the lowest isomer listed (kcal/mol)
N#Cc1cnsn1	0.0
N#Cc1nncs1	15.4
C#Cc1nnns1	59.7